Bonds broken and formed, computed (gas phase, 298.15 K, bond dissociation enthalpies in kJ/mol, ±2 kJ/mol):

BrCCc1ccccc1 + hydrogen peroxide (OO) → water (O) + Oc1cccc(CCBr)c1
Broken: H-C in BrCCc1ccccc1 471.5, O-O in hydrogen peroxide (OO) 209.5
Formed: H-O in water (O) 496.4, C-O in Oc1cccc(CCBr)c1 466.7
ΔH = 681.0 - 963.1 = -282.1 kJ/mol

COCCN(C)C=O + hydrogen chloride (Cl) → COCCCl + CNC=O
Broken: C-N in COCCN(C)C=O 396.9, Cl-H in hydrogen chloride (Cl) 431.1
Formed: C-Cl in COCCCl 354.7, N-H in CNC=O 454.0
ΔH = 828.0 - 808.7 = 19.3 kJ/mol